# Computed conformers (gas phase, atoms numbered as in the SMILES, hydrogens last, ±0.1 kcal/mol)

## COc1ncc(C(=O)c2ncccn2)cn1

conformer: shape | ΔE (kcal/mol)
1: C1-O2-C3-N4 180°; C5-C6-C7-O8 167°; C6-C7-C9-N10 -42° | 0.00
2: C1-O2-C3-N4 180°; C5-C6-C7-O8 -9°; C6-C7-C9-N10 139° | 0.04

## C[C@@H](c1nnsn1)C1CCCCC1

1: C1-C2-C3-N4 65°; C1-C2-C8-C9 -179°; C2 on C8 equatorial | 0.00
2: C1-C2-C3-N4 -138°; C1-C2-C8-C9 -61°; C2 on C8 equatorial | 0.43
3: C1-C2-C3-N4 25°; C1-C2-C8-C9 68°; C2 on C8 equatorial | 0.97
4: C1-C2-C3-N4 -139°; C1-C2-C8-C9 169°; C2 on C8 axial | 4.49
5: C1-C2-C3-N4 65°; C1-C2-C8-C9 56° | 5.61